Distorted molecules, computed forces (eV/Å, ±0.009) and positions (Å). Atoms in the order of the SMILES, hydrogens last

C=C(N)/C=C/B(O)O

Energy above the relaxed shape: 0.19 eV

16
forces, positions
C 0.00 -0.01 0.06 -0.39 -1.08 2.54
C -0.01 0.01 -0.02 -0.19 -0.08 1.66
N 0.00 -0.01 0.00 -0.15 1.26 2.04
C 0.01 0.01 0.01 -0.06 -0.38 0.24
C -0.01 -0.03 0.02 0.03 0.53 -0.75
B -0.01 0.10 0.10 0.18 0.11 -2.24
O 0.00 0.02 -0.03 0.21 -1.22 -2.55
O -0.48 1.46 4.98 0.26 1.11 -3.17
H 0.00 0.00 -0.01 -0.50 -2.10 2.19
H 0.00 0.00 -0.03 -0.49 -0.90 3.60
H 0.00 0.00 0.00 -0.02 1.40 3.02
H 0.00 0.00 0.00 0.51 1.81 1.50
H 0.00 0.01 0.00 -0.04 -1.43 -0.01
H 0.00 -0.01 -0.01 -0.02 1.58 -0.51
H 0.00 -0.01 0.00 0.30 -1.43 -3.48
H 0.49 -1.54 -5.06 0.34 0.84 -4.01

CC(=O)CC(=O)OC[C@H]1CO1

Energy above the relaxed shape: 7.90 eV

21
forces, positions
C 5.58 4.61 2.89 2.50 -0.45 -0.30
C -3.69 -4.82 -3.11 1.32 -0.82 -0.92
O 1.38 1.41 0.96 0.79 -1.96 -0.84
C 0.17 2.93 -2.20 0.58 0.02 -1.91
C -11.21 -27.58 -11.15 -0.08 1.15 -0.99
O 10.11 26.03 10.59 0.24 2.02 -0.62
O -0.50 -1.75 -0.05 -1.35 0.52 -0.69
C 1.90 2.49 -2.00 -2.04 0.88 0.53
C -5.24 18.33 -2.72 -1.39 0.17 1.77
C 6.00 -16.22 -5.14 -1.09 -1.00 1.79
O -1.48 -0.56 2.18 0.04 0.04 1.57
H -3.08 -1.54 1.86 3.46 0.01 -1.04
H 0.79 -2.19 -1.40 2.22 0.55 0.34
H -0.99 0.65 -1.45 2.97 -1.15 0.48
H 0.99 1.18 2.11 -0.10 -0.60 -2.63
H -0.43 -0.97 1.14 1.24 0.64 -2.61
H -1.23 -1.31 2.28 -1.75 2.00 0.36
H 0.79 -0.13 0.16 -3.13 0.74 0.39
H 0.82 -0.35 0.53 -1.82 0.74 2.59
H -1.38 0.74 4.05 -0.90 -1.53 0.57
H 0.70 -0.96 0.48 -1.19 -1.55 2.69

C/C=C(\O)Cc1ccc(C(F)(F)F)cc1

Energy above the relaxed shape: 0.58 eV

26
forces, positions
C -0.01 0.02 0.00 0.50 1.83 3.24
C 0.00 0.00 0.00 0.65 0.99 2.01
C 0.04 -0.02 0.00 1.76 0.33 1.65
O -0.02 0.00 -0.02 2.93 0.31 2.36
C -0.03 -0.01 0.01 1.92 -0.52 0.42
C -0.20 -0.67 0.45 0.70 -0.57 -0.46
C 0.75 0.49 0.08 -0.27 -1.55 -0.26
C -1.13 -2.20 1.25 -1.40 -1.60 -1.06
C 5.14 5.66 -1.36 -1.67 -0.76 -2.05
C -1.67 -0.89 -0.54 -2.77 -0.74 -2.98
F 0.00 0.06 -0.22 -2.53 -1.53 -4.04
F 0.30 -0.10 0.20 -3.12 0.46 -3.45
F -0.78 -0.13 -0.14 -3.83 -1.26 -2.35
C -1.59 -2.08 0.72 -0.61 0.32 -2.28
C -0.77 0.15 -0.70 0.52 0.36 -1.47
H 0.00 0.00 0.00 1.40 1.87 3.86
H -0.01 0.00 0.00 -0.30 1.45 3.87
H 0.00 -0.01 0.00 0.25 2.86 2.98
H 0.00 0.00 0.00 -0.20 0.91 1.35
H 0.00 0.01 0.01 2.82 0.84 3.15
H 0.00 0.00 -0.01 2.77 -0.13 -0.14
H 0.00 0.01 0.00 2.20 -1.52 0.74
H -0.03 0.00 -0.03 -0.14 -2.28 0.53
H 0.09 -0.28 0.34 -2.15 -2.36 -0.90
H -0.08 -0.04 -0.01 -0.75 1.05 -3.07
H 0.00 0.03 -0.02 1.26 1.13 -1.63

C/N=C(\CBr)CC(=O)O

Energy above the relaxed shape: 1.26 eV

17
forces, positions
C -0.21 -3.09 7.39 1.80 1.37 -0.12
N -1.20 0.12 -0.39 1.02 0.10 -0.11
C 2.46 3.49 -0.78 -0.27 0.10 0.05
C 0.90 0.24 -0.82 -1.06 1.40 0.33
Br -0.16 0.11 0.06 -1.16 1.58 2.25
C -0.01 -1.89 0.68 -1.06 -1.08 -0.15
C -8.45 -3.84 1.43 -0.33 -2.41 -0.40
O 1.88 3.11 -0.39 -1.06 -3.46 -0.38
O 5.07 -0.61 -0.70 0.88 -2.48 -0.50
H 0.59 -0.86 -1.94 1.56 1.93 0.90
H 0.30 0.00 -0.29 2.85 1.11 -0.07
H -1.30 3.23 -4.49 1.56 1.95 -0.85
H -0.15 -1.15 0.58 -0.61 2.34 -0.09
H -0.37 -0.15 0.27 -2.05 1.33 -0.10
H -0.11 -0.38 0.07 -1.68 -1.20 0.74
H -0.45 0.36 -0.69 -1.76 -0.99 -0.95
H 1.19 1.30 0.00 1.20 -1.58 -0.38